A distorted molecule, calculated positions (Å), relaxed positions (Å), forces (eV/Å, ±0.009) and work on the way back, half of force times distance (eV). Atoms in the order of the SMILES, hydrogens last

COCC(=O)/C=C\C(O)O

{"atoms": ["C", "O", "C", "C", "O", "C", "C", "C", "O", "O", "H", "H", "H", "H", "H", "H", "H", "H", "H", "H"],
 "positions": [[1.053, 1.518, 1.66], [-0.205, 1.959, 1.43], [-1.088, 0.926, 1.701], [-1.032, -0.043, 0.269], [-1.447, -1.221, 0.517], [-0.505, 0.63, -0.811], [0.053, 0.009, -1.851], [0.355, -1.412, -1.967], [-0.349, -2.344, -1.781], [1.358, -1.554, -0.782], [1.394, 0.775, 1.006], [1.104, 1.098, 2.708], [1.82, 2.368, 1.55], [-1.006, 0.382, 2.402], [-2.175, 1.38, 1.712], [-0.851, 1.712, -1.045], [0.177, 0.443, -2.785], [1.086, -1.501, -2.658], [-0.976, -2.186, -1.003], [1.779, -2.538, -0.667]],
 "relaxed_positions": [[1.105, 1.494, 1.723], [-0.222, 1.952, 1.518], [-1.146, 0.901, 1.595], [-1.102, -0.028, 0.393], [-1.444, -1.191, 0.514], [-0.699, 0.585, -0.892], [-0.029, -0.035, -1.87], [0.501, -1.451, -1.826], [-0.492, -2.42, -1.743], [1.393, -1.506, -0.729], [1.393, 0.744, 0.982], [1.211, 1.065, 2.724], [1.755, 2.358, 1.631], [-1.01, 0.294, 2.495], [-2.141, 1.349, 1.63], [-0.944, 1.633, -1.003], [0.198, 0.527, -2.767], [1.036, -1.663, -2.753], [-1.034, -2.189, -0.971], [1.67, -2.424, -0.652]],
 "forces": [[3.221, 1.379, 2.466], [-1.526, 0.867, 0.693], [-4.571, 7.058, -13.467], [-2.385, -2.347, 8.099], [1.253, 2.586, -2.375], [-0.716, 2.584, -4.234], [-1.539, -0.319, 0.475], [8.692, 5.581, 3.488], [-10.094, -8.279, 0.886], [2.664, -1.63, 1.59], [0.242, -1.425, -1.208], [0.375, 0.465, -0.871], [-1.342, -1.02, 0.357], [2.046, -7.072, 9.604], [2.032, -0.808, -0.045], [0.863, -1.836, 1.191], [0.45, 1.607, -1.233], [1.376, -0.754, -3.518], [0.881, -0.157, -0.842], [-1.922, 3.519, -1.057]],
 "work": [[0.145], [0.04], [0.758], [0.568], [0.044], [0.183], [0.066], [0.772], [1.053], [0.05], [0.036], [0.005], [0.063], [0.754], [0.049], [0.057], [0.061], [0.194], [-0.039], [0.297]]}

Sum of the work: 5.157 eV. Energy above the relaxed shape: 5.011 eV